# Calculated geometry (gas phase, Å, at the energy minimum)

## C#Cc1coc(C2CC2)n1, C8H7NO

17
C8H7NO
O -0.724 -0.575 1.572
C 0.083 -0.350 0.504
C -1.664 0.799 0.135
C 1.379 -1.025 0.484
H 2.333 0.682 -0.536
N -0.413 0.452 -0.379
H 1.304 -1.248 -1.708
C 2.544 -0.302 -0.148
H 3.510 -0.435 0.314
C 1.927 -1.463 -0.853
C -1.840 0.168 1.320
H -3.977 3.093 -1.591
C -3.315 2.430 -1.093
C -2.555 1.680 -0.530
H 1.572 -1.650 1.342
H 2.465 -2.397 -0.878
H -2.630 0.141 2.046

Rotational constants (GHz): 3.396, 0.808, 0.688

## O=S(=O)(NCC(F)(F)F)c1cccc(S)c1, C8H8F3NO2S2

24
C8H8F3NO2S2
C 0.070 -1.734 -2.034
C 0.166 -0.152 1.577
H -1.530 -0.372 -2.309
H 0.354 -2.401 -1.224
C -0.847 0.236 0.710
F 2.279 -1.456 -2.750
C 0.630 2.174 2.001
S 2.218 0.439 3.345
H -0.615 3.589 0.985
N -1.148 -1.057 -1.677
H -0.077 -2.331 -2.934
C -1.150 1.575 0.487
H -1.964 1.846 -0.169
F 0.877 0.107 -3.257
H 1.210 2.936 2.504
H 0.353 -1.204 1.737
C 1.214 -0.783 -2.312
C 0.913 0.827 2.228
O -3.084 -0.535 -0.317
S -1.748 -1.004 -0.162
C -0.398 2.542 1.141
F 1.580 -0.093 -1.232
O -1.430 -2.258 0.437
H 2.127 -0.889 3.225

Rotational constants (GHz): 0.526, 0.331, 0.263

## CC/C=C\[N+](=O)[O-], C4H7NO2

14
C4H7NO2
N -1.759 -0.761 0.980
H 1.042 -0.410 1.016
H 1.231 1.759 -1.139
H 0.095 -0.777 -1.860
O -2.769 -1.391 1.269
H 2.096 1.773 0.397
O -1.137 -0.043 1.753
C -1.302 -0.892 -0.392
C 1.197 1.420 -0.103
H 0.333 1.872 0.379
C -0.065 -0.614 -0.799
C 1.108 -0.105 -0.024
H 2.008 -0.544 -0.453
H -2.078 -1.287 -1.025

Rotational constants (GHz): 5.984, 1.684, 1.421

## O=[N+]([O-])O[C@@H]1C[C@@H](C(F)(F)F)CO1, C5H6F3NO4

19
C5H6F3NO4
C 0.245 0.123 1.125
H -0.023 -0.538 1.942
O 2.568 -2.328 -1.088
C -0.957 0.550 0.271
H 2.208 -0.550 0.331
F -1.858 1.969 1.912
C 1.149 -0.540 0.104
F -2.496 2.278 -0.125
H -0.485 1.443 -1.693
F -0.513 2.860 0.484
O 0.954 0.136 -1.085
C -1.456 1.922 0.637
N 1.479 -2.736 -0.788
H -1.795 -0.129 0.405
O 0.663 -1.898 0.016
C -0.430 0.489 -1.176
O 0.948 -3.777 -1.044
H 0.765 0.991 1.522
H -0.966 -0.264 -1.750

Rotational constants (GHz): 2.221, 0.373, 0.368

## C=C[C@@H](O)/C=C/c1ccc(OC)cc1, C12H14O2

28
C12H14O2
C 1.011 -2.495 -1.722
C -0.166 3.955 3.722
H 2.863 -1.708 -1.002
H 0.366 -3.929 -3.883
O -0.793 4.115 1.079
H 1.646 -5.108 -3.528
H -0.977 2.017 3.683
C -0.958 -1.295 -1.047
H 0.248 -4.968 -2.440
O 1.695 -3.483 -2.354
H -0.999 -3.051 -2.274
C -0.372 -2.355 -1.739
C -1.074 2.849 1.663
H 0.782 1.876 1.017
H 0.059 3.928 4.778
C -0.296 1.764 0.980
C 1.791 -1.577 -1.010
H 0.075 4.849 3.168
H -0.896 4.019 0.130
C -0.734 2.912 3.122
C -0.200 -0.367 -0.340
H -1.961 0.690 0.344
H -2.143 2.621 1.567
C 0.932 -4.419 -3.089
C 1.194 -0.535 -0.332
H -2.036 -1.193 -1.064
H 1.818 0.156 0.218
C -0.875 0.733 0.354

Rotational constants (GHz): 2.633, 0.220, 0.213

## C=C[C@@H](O)/C=C\c1ccc(OC)cc1, C12H14O2

28
C12H14O2
H -0.033 1.522 1.428
C 0.472 3.524 -0.881
H 0.752 0.707 -0.497
C 0.277 -0.258 -0.384
H -2.762 -1.713 -0.180
O 1.167 -3.830 -0.279
C -1.988 0.837 -0.283
H 2.148 -1.293 -0.466
H 1.050 3.874 1.109
C -1.685 -1.620 -0.229
O -1.025 3.119 2.285
H 2.937 -4.773 -0.304
C 0.385 3.346 0.435
H 1.210 4.190 -1.303
C 1.078 -1.400 -0.383
H -2.504 2.808 0.181
C 0.485 -2.656 -0.291
C -1.755 2.030 0.280
H -2.943 0.701 -0.781
C -1.110 -0.341 -0.290
H -1.593 2.525 2.779
C -0.906 -2.760 -0.219
C 2.578 -3.750 -0.344
H -1.350 -3.743 -0.163
C -0.579 2.420 1.119
H 2.980 -3.190 0.501
H -0.190 3.010 -1.564
H 2.904 -3.286 -1.276

Rotational constants (GHz): 1.356, 0.328, 0.296